**Heats of reaction, computed (isolated molecules, 298.15 K, ±4 kJ/mol)**

reaction	type	heat of reaction (kJ/mol)	ΔG (kJ/mol)
CN(C)c1cc(C2CC2)cc(C(=O)O)n1 + nitric acid (O[N+](=O)[O-]) -> CN(C)c1cc(C2CC2)c([N+](=O)[O-])c(C(=O)O)n1 + water (O)	nitration of the aromatic ring with nitric acid	-84	-80
CN(C)c1cc(C2CC2)cc(C(=O)O)n1 + hydrogen ([H][H]) -> CCCc1cc(C(=O)O)nc(N(C)C)c1	opening of the three-membered ring with hydrogen	-147	-115
CN(C)c1cc(C2CC2)cc(C(=O)O)n1 + chlorine (ClCl) -> CN(C)c1cc(C2CC2Cl)cc(C(=O)O)n1 + hydrogen chloride (Cl)	chlorination of a saturated carbon	-109	-107
CN(C)c1cc(C2CC2)cc(C(=O)O)n1 + chlorine (ClCl) -> CN(C)c1nc(C(=O)O)cc(C2CC2)c1Cl + hydrogen chloride (Cl)	chlorination of the aromatic ring	-97	-92